Enthalpies of homolysis of CC(=O)NCOCOCCCl, calculated (gas phase, 298.15 K, from a machine-learned potential, ±0.5 kcal/mol)

bond	radicals formed	enthalpy of homolysis (kcal/mol)
N-H	CC(=O)[N]COCOCCCl + hydrogen atom, [H]	109.1
C-H	[CH2]C(=O)NCOCOCCCl + hydrogen atom, [H]	99.4
C-H	CC(=O)NCOCOC[CH]Cl + hydrogen atom, [H]	98.3
C-H	CC(=O)NCO[CH]OCCCl + hydrogen atom, [H]	98.2
C-N	acetyl radical, C[C]=O + [NH]COCOCCCl	97.1
C-N	CC([NH])=O + [CH2]OCOCCCl	97.0
C-H	CC(=O)N[CH]OCOCCCl + hydrogen atom, [H]	95.7
C-H	CC(=O)NCOCO[CH]CCl + hydrogen atom, [H]	94.6
C-O	[CH2]OCNC(C)=O + [O]CCCl	90.6
C-O	CC(=O)NC[O] + [CH2]OCCCl	89.8
C-C	methyl radical, [CH3] + O=[C]NCOCOCCCl	87.4
C-C	[CH2]OCOCNC(C)=O + [CH2]Cl	87.3
C-Cl	[CH2]COCOCNC(C)=O + chlorine atom, [Cl]	85.2
C-O	CC(=O)NCOC[O] + [CH2]CCl	84.0
C-O	[CH2]NC(C)=O + [O]COCCCl	82.4